# Computed bonds broken and formed (gas phase, 298.15 K, bond dissociation enthalpies in kJ/mol, ±2 kJ/mol)

CC#CCSSCBr + chloromethane (CCl) -> bromomethane (CBr) + CC#CCSSCCl: ΔH -1 kJ/mol
  broken: Br-C in CC#CCSSCBr 267, C-Cl in chloromethane (CCl) 350
  formed: Br-C in bromomethane (CBr) 294, C-Cl in CC#CCSSCCl 324